Calculated conformers (isolated molecules, atoms numbered as in the SMILES, hydrogens last, ±0.4 kJ/mol):

**CC(=O)[C@H](C=O)/C=C\c1ccccc1**

conformer	shape	ΔE (kJ/mol)
1	C1-C2-C4-C5 -129°; C2-C4-C5-O6 132°; C2-C4-C7-C8 -135°; C7-C8-C9-C10 141°	0.00
2	C1-C2-C4-C5 81°; C2-C4-C5-O6 -98°; C2-C4-C7-C8 -98°; C7-C8-C9-C10 35°	2.48
3	C1-C2-C4-C5 -74°; C2-C4-C5-O6 1°; C2-C4-C7-C8 -116°; C7-C8-C9-C10 49°	8.05
4	C1-C2-C4-C5 -74°; C2-C4-C5-O6 0°; C2-C4-C7-C8 -150°; C7-C8-C9-C10 -125°	8.44

**CC(=O)[C@H](C=O)/C=C/c1cccs1**

conformer	shape	ΔE (kJ/mol)
1	C1-C2-C4-C5 -90°; C2-C4-C5-O6 99°; C2-C4-C7-C8 -135°; C7-C8-C9-C10 -177°	0.00
2	C1-C2-C4-C5 -146°; C2-C4-C5-O6 128°; C2-C4-C7-C8 38°; C7-C8-C9-C10 -179°	0.85
3	C1-C2-C4-C5 95°; C2-C4-C5-O6 -111°; C2-C4-C7-C8 -103°; C7-C8-C9-C10 6°	5.68
4	C1-C2-C4-C5 -76°; C2-C4-C5-O6 -1°; C2-C4-C7-C8 -142°; C7-C8-C9-C10 3°	6.18

**CC(=O)[C@H](C=O)/C=C\c1cccs1**

conformer	shape	ΔE (kJ/mol)
1	C1-C2-C4-C5 -107°; C2-C4-C5-O6 123°; C2-C4-C7-C8 -147°; C7-C8-C9-C10 -28°	0.00
2	C1-C2-C4-C5 -99°; C2-C4-C5-O6 116°; C2-C4-C7-C8 -151°; C7-C8-C9-C10 -25°	0.09
3	C1-C2-C4-C5 84°; C2-C4-C5-O6 -102°; C2-C4-C7-C8 -86°; C7-C8-C9-C10 18°	1.47
4	C1-C2-C4-C5 100°; C2-C4-C5-O6 -117°; C2-C4-C7-C8 -75°; C7-C8-C9-C10 5°	1.71

**CC(=O)/C=C\[C@H](C=O)B(O)O**

conformer	shape	ΔE (kJ/mol)
1	C1-C2-C4-C5 155°; C4-C5-C6-C7 -152°; C5-C6-C7-O8 -10°; C5-C6-B9-O10 107°; C6-B9-O10-H19 -180°; hydrogen bond O11-H···O3 1.80 Å	0.00
2	C1-C2-C4-C5 160°; C4-C5-C6-C7 -153°; C5-C6-C7-O8 -49°; C5-C6-B9-O10 -88°; C6-B9-O10-H19 5°; hydrogen bond O10-H···O3 1.89 Å; hydrogen bond O11-H···O8 2.14 Å	6.04
3	C1-C2-C4-C5 174°; C4-C5-C6-C7 -180°; C5-C6-C7-O8 -12°; C5-C6-B9-O10 33°; C6-B9-O10-H19 178°	25.33
4	C1-C2-C4-C5 -177°; C4-C5-C6-C7 -74°; C5-C6-C7-O8 -18°; C5-C6-B9-O10 12°; C6-B9-O10-H19 179°	34.94